# Calculated conformers (isolated molecules, atoms numbered as in the SMILES, hydrogens last, from a machine-learned potential, ±0.1 kcal/mol)

## O=C(CCc1ccccc1)OCc1ccccc1

conformer	shape	relative energy (kcal/mol)
1	O1-C2-C3-C4 56°; C2-C3-C4-C5 63°; C3-C4-C5-C6 83°; O1-C2-O11-C12 -2°; C2-O11-C12-C13 -83°	0.00
2	O1-C2-C3-C4 36°; C2-C3-C4-C5 67°; C3-C4-C5-C6 -97°; O1-C2-O11-C12 1°; C2-O11-C12-C13 84°	1.60
3	O1-C2-C3-C4 -3°; C2-C3-C4-C5 178°; C3-C4-C5-C6 -87°; O1-C2-O11-C12 -3°; C2-O11-C12-C13 -85°	2.00
4	O1-C2-C3-C4 -32°; C2-C3-C4-C5 -70°; C3-C4-C5-C6 93°; O1-C2-O11-C12 -1°; C2-O11-C12-C13 -179°	2.12

## O=C(CCl)OCC(F)F

conformer	shape	relative energy (kcal/mol)
1	O1-C2-C3-Cl4 3°; O1-C2-O5-C6 2°; C2-O5-C6-C7 -79°; O5-C6-C7-F8 -61°	0.00
2	O1-C2-C3-Cl4 -103°; O1-C2-O5-C6 2°; C2-O5-C6-C7 80°; O5-C6-C7-F8 64°	0.39
3	O1-C2-C3-Cl4 117°; O1-C2-O5-C6 -2°; C2-O5-C6-C7 -179°; O5-C6-C7-F8 -68°	0.47
4	O1-C2-C3-Cl4 4°; O1-C2-O5-C6 1°; C2-O5-C6-C7 179°; O5-C6-C7-F8 175°	0.47
5	O1-C2-C3-Cl4 2°; O1-C2-O5-C6 5°; C2-O5-C6-C7 102°; O5-C6-C7-F8 -56°	1.24

## O=C(CCl)OCCc1ccccc1

conformer	shape	relative energy (kcal/mol)
1	O1-C2-C3-Cl4 0°; O1-C2-O5-C6 1°; C2-O5-C6-C7 82°; O5-C6-C7-C8 179°; C6-C7-C8-C9 84°	0.00
2	O1-C2-C3-Cl4 110°; O1-C2-O5-C6 -4°; C2-O5-C6-C7 -80°; O5-C6-C7-C8 -178°; C6-C7-C8-C9 -85°	0.06
3	O1-C2-C3-Cl4 4°; O1-C2-O5-C6 4°; C2-O5-C6-C7 75°; O5-C6-C7-C8 54°; C6-C7-C8-C9 80°	0.12
4	O1-C2-C3-Cl4 -91°; O1-C2-O5-C6 2°; C2-O5-C6-C7 82°; O5-C6-C7-C8 63°; C6-C7-C8-C9 -94°	0.23
5	O1-C2-C3-Cl4 134°; O1-C2-O5-C6 1°; C2-O5-C6-C7 174°; O5-C6-C7-C8 -63°; C6-C7-C8-C9 93°	0.40

## O=C(CCl)OC[N+](=O)[O-]

conformer	shape	relative energy (kcal/mol)
1	O1-C2-C3-Cl4 10°; O1-C2-O5-C6 7°; C2-O5-C6-N7 80°; O5-C6-N7-O8 174°	0.00
2	O1-C2-C3-Cl4 125°; O1-C2-O5-C6 5°; C2-O5-C6-N7 79°; O5-C6-N7-O8 176°	0.16
3	O1-C2-C3-Cl4 -124°; O1-C2-O5-C6 5°; C2-O5-C6-N7 79°; O5-C6-N7-O8 174°	1.00

## O=C(CF)OCCc1ccccc1

conformer	shape	relative energy (kcal/mol)
1	O1-C2-C3-F4 -1°; O1-C2-O5-C6 1°; C2-O5-C6-C7 82°; O5-C6-C7-C8 178°; C6-C7-C8-C9 85°	0.00
2	O1-C2-C3-F4 2°; O1-C2-O5-C6 3°; C2-O5-C6-C7 74°; O5-C6-C7-C8 52°; C6-C7-C8-C9 78°	0.17
3	O1-C2-C3-F4 -176°; O1-C2-O5-C6 9°; C2-O5-C6-C7 105°; O5-C6-C7-C8 -61°; C6-C7-C8-C9 91°	0.24
4	O1-C2-C3-F4 1°; O1-C2-O5-C6 1°; C2-O5-C6-C7 175°; O5-C6-C7-C8 -65°; C6-C7-C8-C9 -84°	0.49
5	O1-C2-C3-F4 1°; O1-C2-O5-C6 0°; C2-O5-C6-C7 -178°; O5-C6-C7-C8 -180°; C6-C7-C8-C9 90°	0.57

## O=C(CF)OCCl

conformer	shape	relative energy (kcal/mol)
1	O1-C2-C3-F4 176°; O1-C2-O5-C6 3°; C2-O5-C6-Cl7 84°	0.00
2	O1-C2-C3-F4 0°; O1-C2-O5-C6 0°; C2-O5-C6-Cl7 180°	1.30
3	O1-C2-C3-F4 180°; O1-C2-O5-C6 0°; C2-O5-C6-Cl7 -179°	1.72
4	O1-C2-C3-F4 128°; O1-C2-O5-C6 164°; C2-O5-C6-Cl7 -74°	6.40
5	O1-C2-C3-F4 -2°; O1-C2-O5-C6 174°; C2-O5-C6-Cl7 -78°	7.36